Computed reaction thermochemistry (isolated molecules, 298.15 K, ±0.5 kcal/mol):

reaction	reaction enthalpy (kcal/mol)	Gibbs energy of reaction (kcal/mol)
c1cc[nH]c1 (pyrrole) + ClCl (chlorine) → Clc1cc[nH]c1 + Cl (hydrogen chloride)	-27.2	-27.2
c1cc[nH]c1 (pyrrole) + O[N+](=O)[O-] (nitric acid) → O=[N+]([O-])c1ccc[nH]1 + O (water)	-31.3	-30.3
c1cc[nH]c1 (pyrrole) + O[N+](=O)[O-] (nitric acid) → O=[N+]([O-])c1cc[nH]c1 + O (water)	-30.9	-30.0
c1cc[nH]c1 (pyrrole) + ClCl (chlorine) → Clc1ccc[nH]1 + Cl (hydrogen chloride)	-27.1	-27.1